Reaction thermochemistry, computed (gas phase, 298.15 K, from a machine-learned potential, ±3 kJ/mol)

reaction	type	heat of reaction (kJ/mol)
CC(N)C[Si](C)(C)C + methane, C = CC(C)N + C[Si](C)(C)C	exchange of groups with methane	0.9
CC(N)C[Si](C)(C)C + chlorine, ClCl = CC(N)C(Cl)[Si](C)(C)C + hydrogen chloride, Cl	chlorination of a saturated carbon	-127.0
CC(N)C[Si](C)(C)C + chlorine, ClCl = CC(N)C[Si](C)(C)CCl + hydrogen chloride, Cl	chlorination of a saturated carbon	-110.3
CCC1=CCCS1(=O)=O + hydrogen chloride, Cl = CCC1(Cl)CCCS1(=O)=O	addition of hydrogen chloride to the C=C bond	-48.0
CCC1=CCCS1(=O)=O + bromine, BrBr = CCC1(Br)C(Br)CCS1(=O)=O	addition of bromine to the C=C bond	-95.7
CCC1=CCCS1(=O)=O + water, O = CCC1(O)CCCS1(=O)=O	addition of water to the C=C bond	-51.3
CCC1=CCCS1(=O)=O + chlorine, ClCl = CCC1=CCC(Cl)S1(=O)=O + hydrogen chloride, Cl	chlorination of a saturated carbon	-102.7
CC(=C=O)B(O)O + methane, C = ethane, CC + O=C=CB(O)O	exchange of groups with methane	3.0
CC(=C=O)B(O)O + chlorine, ClCl = O=C=C(CCl)B(O)O + hydrogen chloride, Cl	chlorination of a saturated carbon	-121.5